## Calculated vibrations of C#CC[C@@H]1C[C@@H]1/C=C\NC(C)=O, C10H13NO (gas phase, harmonic)

Vibrational wavenumbers, cm⁻¹: 12, 30, 43, 81, 91, 138, 150, 191, 242, 278, 334, 354, 394, 438, 493, 533, 583, 621, 626, 639, 655, 682, 743, 806, 817, 856, 920, 960, 980, 992, 1006, 1028, 1039, 1058, 1068, 1114, 1138, 1156, 1178, 1229, 1254, 1264, 1288, 1318, 1356, 1403, 1421, 1433, 1474, 1478, 1496, 1501, 1530, 1709, 1764, 2171, 3044, 3056, 3087, 3130, 3136, 3138, 3154, 3165, 3185, 3232, 3232, 3459, 3624
Zero-point energy: 545.5 kJ/mol
Entropy at 298.15 K (vibrations below 60 cm^-1 counted as 60): 477.7 J/(mol K)
Rotational constants (GHz): 1.346, 0.644, 0.487